Bond lengths and angles of CSCOC(=N)C[C@H]1CO1 (computed, gas phase, atoms numbered as in the SMILES, hydrogens last)

bond: length (Å)
- C1-S2: 1.801
- S2-C3: 1.780
- C3-O4: 1.432
- O4-C5: 1.350
- C5=N6: 1.267
- C5-C7: 1.507
- C7-C8: 1.498
- C8-C9: 1.460
- C9-O10: 1.430
- O10-C8: 1.433

angle: value (degrees)
- C1-S2-C3: 98.9
- S2-C3-O4: 109.5
- C3-O4-C5: 114.9
- O4-C5-N6: 121.3
- O4-C5-C7: 110.0
- N6-C5-C7: 128.6
- C5-C7-C8: 112.7
- C7-C8-C9: 121.6
- C7-C8-O10: 116.0
- C9-C8-O10: 59.2
- C8-C9-O10: 59.4
- C9-O10-C8: 61.3